Bond lengths and angles of N[C@H]1C[C@H](C(=O)NC2CCCCC2)CC[C@@H]1CCO, computed (gas phase, atoms numbered as in the SMILES, hydrogens last)

bond: length (Å)
- N1-C2: 1.462
- C2-C3: 1.540
- C3-C4: 1.528
- C4-C5: 1.516
- C5=O6: 1.222
- C5-N7: 1.357
- N7-C8: 1.452
- C8-C9: 1.526
- C9-C10: 1.525
- C10-C11: 1.525
- C11-C12: 1.525
- C12-C13: 1.526
- C4-C14: 1.537
- C14-C15: 1.534
- C15-C16: 1.524
- C16-C17: 1.524
- C17-C18: 1.513
- C18-O19: 1.424
- C16-C2: 1.536
- C13-C8: 1.522
- N1-H20: 1.013
- N1-H21: 1.012
- C2-H22: 1.094
- C3-H23: 1.092
- C3-H24: 1.092
- C4-H25: 1.095
- N7-H26: 1.005
- C8-H27: 1.092
- C9-H28: 1.090
- C9-H29: 1.095
- C10-H30: 1.090
- C10-H31: 1.094
- C11-H32: 1.091
- C11-H33: 1.094
- C12-H34: 1.091
- C12-H35: 1.094
- C13-H36: 1.096
- C13-H37: 1.091
- C14-H38: 1.092
- C14-H39: 1.090
- C15-H40: 1.094
- C15-H41: 1.090
- C16-H42: 1.096
- C17-H43: 1.091
- C17-H44: 1.094
- C18-H45: 1.093
- C18-H46: 1.094
- O19-H47: 0.958

angle: value (degrees)
- N1-C2-C3: 114.7
- N1-C2-C16: 108.2
- C3-C2-C16: 111.4
- C2-C3-C4: 110.9
- C3-C4-C5: 109.7
- C3-C4-C14: 109.2
- C5-C4-C14: 111.0
- C4-C5-O6: 122.1
- C4-C5-N7: 115.6
- O6-C5-N7: 122.2
- C5-N7-C8: 122.2
- N7-C8-C9: 111.7
- N7-C8-C13: 109.8
- C9-C8-C13: 111.1